# Computed enthalpies of homolysis (gas phase, 298.15 K, some bonds left out, machine-learned potential, ±0.5 kcal/mol)

## OOCC=Cc1cccs1

{"bond": "O-O", "radicals_formed": "[OH] + [O]CC=Cc1cccs1", "enthalpy_of_homolysis_kcal_per_mol": 44.5}
{"bond": "C-O", "radicals_formed": "[O]O + [CH2]C=Cc1cccs1", "enthalpy_of_homolysis_kcal_per_mol": 49.5}
{"bond": "O-H", "radicals_formed": "[O]OCC=Cc1cccs1 + [H]", "enthalpy_of_homolysis_kcal_per_mol": 86.2}
{"bond": "C-H", "radicals_formed": "OOCC=[C]c1cccs1 + [H]", "enthalpy_of_homolysis_kcal_per_mol": 104.1}
{"bond": "C-H", "radicals_formed": "OOC[C]=Cc1cccs1 + [H]", "enthalpy_of_homolysis_kcal_per_mol": 110.1}
{"bond": "C-H", "radicals_formed": "OOCC=Cc1c[c]cs1 + [H]", "enthalpy_of_homolysis_kcal_per_mol": 115.7}
{"bond": "C-H", "radicals_formed": "OOCC=Cc1[c]ccs1 + [H]", "enthalpy_of_homolysis_kcal_per_mol": 115.8}
{"bond": "C-H", "radicals_formed": "OOCC=Cc1cc[c]s1 + [H]", "enthalpy_of_homolysis_kcal_per_mol": 117.7}
{"bond": "C-C", "radicals_formed": "[CH]=CCOO + [c]1cccs1", "enthalpy_of_homolysis_kcal_per_mol": 123.5}

## FC(F)(F)c1cnc(C(F)(F)F)nc1

{"bond": "C-C", "radicals_formed": "FC(F)(F)c1cn[c]nc1 + F[C](F)F", "enthalpy_of_homolysis_kcal_per_mol": 102.7}
{"bond": "C-H", "radicals_formed": "FC(F)(F)c1[c]nc(C(F)(F)F)nc1 + [H]", "enthalpy_of_homolysis_kcal_per_mol": 108.6}
{"bond": "C-C", "radicals_formed": "F[C](F)F + FC(F)(F)c1nc[c]cn1", "enthalpy_of_homolysis_kcal_per_mol": 108.9}
{"bond": "C-F", "radicals_formed": "F[C](F)c1ncc(C(F)(F)F)cn1 + [F]", "enthalpy_of_homolysis_kcal_per_mol": 116.2}
{"bond": "C-F", "radicals_formed": "[F] + F[C](F)c1cnc(C(F)(F)F)nc1", "enthalpy_of_homolysis_kcal_per_mol": 117.5}

## CSCCC(C)F

{"bond": "C-S", "radicals_formed": "C[S] + [CH2]CC(C)F", "enthalpy_of_homolysis_kcal_per_mol": 73.0}
{"bond": "C-S", "radicals_formed": "[CH3] + CC(F)CC[S]", "enthalpy_of_homolysis_kcal_per_mol": 73.1}
{"bond": "C-C", "radicals_formed": "[CH2]SC + [CH2]C(C)F", "enthalpy_of_homolysis_kcal_per_mol": 83.2}
{"bond": "C-C", "radicals_formed": "[CH2]CSC + C[CH]F", "enthalpy_of_homolysis_kcal_per_mol": 90.5}
{"bond": "C-C", "radicals_formed": "CSCC[CH]F + [CH3]", "enthalpy_of_homolysis_kcal_per_mol": 92.9}
{"bond": "C-H", "radicals_formed": "CS[CH]CC(C)F + [H]", "enthalpy_of_homolysis_kcal_per_mol": 92.9}
{"bond": "C-H", "radicals_formed": "[CH2]SCCC(C)F + [H]", "enthalpy_of_homolysis_kcal_per_mol": 93.2}
{"bond": "C-H", "radicals_formed": "CSCC[C](C)F + [H]", "enthalpy_of_homolysis_kcal_per_mol": 98.7}
{"bond": "C-H", "radicals_formed": "CSC[CH]C(C)F + [H]", "enthalpy_of_homolysis_kcal_per_mol": 99.2}
{"bond": "C-H", "radicals_formed": "[CH2]C(F)CCSC + [H]", "enthalpy_of_homolysis_kcal_per_mol": 103.1}
{"bond": "C-F", "radicals_formed": "C[CH]CCSC + [F]", "enthalpy_of_homolysis_kcal_per_mol": 115.5}

## C=CC(O)C=C

{"bond": "C-H", "radicals_formed": "C=C[C](O)C=C + [H]", "enthalpy_of_homolysis_kcal_per_mol": 69.8}
{"bond": "C-O", "radicals_formed": "C=C[CH]C=C + [OH]", "enthalpy_of_homolysis_kcal_per_mol": 70.4}
{"bond": "C-C", "radicals_formed": "[CH]=C + C=C[CH]O", "enthalpy_of_homolysis_kcal_per_mol": 81.0}
{"bond": "O-H", "radicals_formed": "C=CC([O])C=C + [H]", "enthalpy_of_homolysis_kcal_per_mol": 107.1}
{"bond": "C-H", "radicals_formed": "C=[C]C(O)C=C + [H]", "enthalpy_of_homolysis_kcal_per_mol": 109.3}
{"bond": "C-H", "radicals_formed": "[CH]=CC(O)C=C + [H]", "enthalpy_of_homolysis_kcal_per_mol": 111.5}

## NC(=O)c1cc(O)cc(Cl)n1

{"bond": "C-Cl", "radicals_formed": "NC(=O)c1cc(O)c[c]n1 + [Cl]", "enthalpy_of_homolysis_kcal_per_mol": 93.5}
{"bond": "O-H", "radicals_formed": "NC(=O)c1cc([O])cc(Cl)n1 + [H]", "enthalpy_of_homolysis_kcal_per_mol": 97.6}
{"bond": "C-C", "radicals_formed": "N[C]=O + Oc1c[c]nc(Cl)c1", "enthalpy_of_homolysis_kcal_per_mol": 101.3}
{"bond": "C-N", "radicals_formed": "[NH2] + O=[C]c1cc(O)cc(Cl)n1", "enthalpy_of_homolysis_kcal_per_mol": 106.3}
{"bond": "C-O", "radicals_formed": "NC(=O)c1c[c]cc(Cl)n1 + [OH]", "enthalpy_of_homolysis_kcal_per_mol": 113.8}
{"bond": "C-H", "radicals_formed": "NC(=O)c1cc(O)[c]c(Cl)n1 + [H]", "enthalpy_of_homolysis_kcal_per_mol": 116.5}
{"bond": "N-H", "radicals_formed": "[NH]C(=O)c1cc(O)cc(Cl)n1 + [H]", "enthalpy_of_homolysis_kcal_per_mol": 117.0}
{"bond": "C-H", "radicals_formed": "NC(=O)c1[c]c(O)cc(Cl)n1 + [H]", "enthalpy_of_homolysis_kcal_per_mol": 117.2}

## CP(C)c1ccco1

{"bond": "C-P", "radicals_formed": "[CH3] + C[P]c1ccco1", "enthalpy_of_homolysis_kcal_per_mol": 69.7}
{"bond": "C-P", "radicals_formed": "C[P]C + [c]1ccco1", "enthalpy_of_homolysis_kcal_per_mol": 95.0}
{"bond": "C-H", "radicals_formed": "[CH2]P(C)c1ccco1 + [H]", "enthalpy_of_homolysis_kcal_per_mol": 98.6}
{"bond": "C-H", "radicals_formed": "CP(C)c1cc[c]o1 + [H]", "enthalpy_of_homolysis_kcal_per_mol": 118.7}
{"bond": "C-H", "radicals_formed": "CP(C)c1c[c]co1 + [H]", "enthalpy_of_homolysis_kcal_per_mol": 119.8}
{"bond": "C-H", "radicals_formed": "CP(C)c1[c]cco1 + [H]", "enthalpy_of_homolysis_kcal_per_mol": 119.9}

## C=CC1CCC(S)CC1

{"bond": "C-S", "radicals_formed": "C=CC1CC[CH]CC1 + [SH]", "enthalpy_of_homolysis_kcal_per_mol": 75.1}
{"bond": "C-H", "radicals_formed": "C=C[C]1CCC(S)CC1 + [H]", "enthalpy_of_homolysis_kcal_per_mol": 84.2}
{"bond": "S-H", "radicals_formed": "C=CC1CCC([S])CC1 + [H]", "enthalpy_of_homolysis_kcal_per_mol": 87.7}
{"bond": "C-H", "radicals_formed": "C=CC1CC[C](S)CC1 + [H]", "enthalpy_of_homolysis_kcal_per_mol": 93.3}
{"bond": "C-H", "radicals_formed": "C=CC1C[CH]C(S)CC1 + [H]", "enthalpy_of_homolysis_kcal_per_mol": 99.2}
{"bond": "C-H", "radicals_formed": "C=CC1[CH]CC(S)CC1 + [H]", "enthalpy_of_homolysis_kcal_per_mol": 99.4}
{"bond": "C-C", "radicals_formed": "[CH]=C + SC1CC[CH]CC1", "enthalpy_of_homolysis_kcal_per_mol": 99.9}
{"bond": "C-H", "radicals_formed": "C=[C]C1CCC(S)CC1 + [H]", "enthalpy_of_homolysis_kcal_per_mol": 107.9}
{"bond": "C-H", "radicals_formed": "[CH]=CC1CCC(S)CC1 + [H]", "enthalpy_of_homolysis_kcal_per_mol": 111.0}

## OCCCOCCl

{"bond": "C-Cl", "radicals_formed": "[CH2]OCCCO + [Cl]", "enthalpy_of_homolysis_kcal_per_mol": 83.4}
{"bond": "C-O", "radicals_formed": "[O]CCCO + [CH2]Cl", "enthalpy_of_homolysis_kcal_per_mol": 86.9}
{"bond": "C-O", "radicals_formed": "[CH2]CCO + [O]CCl", "enthalpy_of_homolysis_kcal_per_mol": 87.6}
{"bond": "C-C", "radicals_formed": "[CH2]O + [CH2]COCCl", "enthalpy_of_homolysis_kcal_per_mol": 88.4}
{"bond": "C-C", "radicals_formed": "[CH2]CO + [CH2]OCCl", "enthalpy_of_homolysis_kcal_per_mol": 90.0}
{"bond": "C-H", "radicals_formed": "O[CH]CCOCCl + [H]", "enthalpy_of_homolysis_kcal_per_mol": 94.0}
{"bond": "C-O", "radicals_formed": "[OH] + [CH2]CCOCCl", "enthalpy_of_homolysis_kcal_per_mol": 95.2}
{"bond": "C-H", "radicals_formed": "OCCCO[CH]Cl + [H]", "enthalpy_of_homolysis_kcal_per_mol": 96.9}
{"bond": "C-H", "radicals_formed": "OCC[CH]OCCl + [H]", "enthalpy_of_homolysis_kcal_per_mol": 97.0}
{"bond": "C-H", "radicals_formed": "OC[CH]COCCl + [H]", "enthalpy_of_homolysis_kcal_per_mol": 101.1}
{"bond": "O-H", "radicals_formed": "[O]CCCOCCl + [H]", "enthalpy_of_homolysis_kcal_per_mol": 105.3}